## Effects of one substituent (calculated, isolated molecules, 298.15 K, ±0.6 kcal/mol)

### Bond dissociation enthalpy

substituent: molecule, product, bond dissociation enthalpy (kcal/mol)
trimethylsilyl: C[Si](C)(C)C(Cl)CCS, C[Si](C)(C)C(Cl)[CH]CS + [H], 96.8
benzyl: SCCC(Cl)Cc1ccccc1, SC[CH]C(Cl)Cc1ccccc1 + [H], 97.6
hydroxymethyl: OCC(Cl)CCS, OCC(Cl)[CH]CS + [H], 97.7
H: SCCCCl, SC[CH]CCl + [H], 97.9
propargyl: C#CCC(Cl)CCS, C#CCC(Cl)[CH]CS + [H], 98.2
cyanomethyl: N#CCC(Cl)CCS, N#CCC(Cl)[CH]CS + [H], 98.3

substituent: molecule, product, bond dissociation enthalpy (kcal/mol)
tert-butyl: CC(C)(C)c1ccc2nc(S(C)(=O)=O)[nH]c2c1, CC(C)(C)c1[c]c2[nH]c(S(C)(=O)=O)nc2cc1 + [H], 112.8
carbamoyl: CS(=O)(=O)c1nc2ccc(C(N)=O)cc2[nH]1, CS(=O)(=O)c1nc2ccc(C(N)=O)[c]c2[nH]1 + [H], 113.0
dimethylamino: CN(C)c1ccc2nc(S(C)(=O)=O)[nH]c2c1, CN(C)c1[c]c2[nH]c(S(C)(=O)=O)nc2cc1 + [H], 113.1
acetyl: CC(=O)c1ccc2nc(S(C)(=O)=O)[nH]c2c1, CC(=O)c1[c]c2[nH]c(S(C)(=O)=O)nc2cc1 + [H], 113.4
isopropyl: CC(C)c1ccc2nc(S(C)(=O)=O)[nH]c2c1, CC(C)c1[c]c2[nH]c(S(C)(=O)=O)nc2cc1 + [H], 113.6
cyclopropyl: CS(=O)(=O)c1nc2ccc(C3CC3)cc2[nH]1, CS(=O)(=O)c1nc2ccc(C3CC3)[c]c2[nH]1 + [H], 113.7
methylthio: CSc1ccc2nc(S(C)(=O)=O)[nH]c2c1, CSc1[c]c2[nH]c(S(C)(=O)=O)nc2cc1 + [H], 113.7
ethyl: CCc1ccc2nc(S(C)(=O)=O)[nH]c2c1, CCc1[c]c2[nH]c(S(C)(=O)=O)nc2cc1 + [H], 114.0
vinyl: C=Cc1ccc2nc(S(C)(=O)=O)[nH]c2c1, C=Cc1[c]c2[nH]c(S(C)(=O)=O)nc2cc1 + [H], 114.0
methyl: Cc1ccc2nc(S(C)(=O)=O)[nH]c2c1, Cc1[c]c2[nH]c(S(C)(=O)=O)nc2cc1 + [H], 114.1
H: CS(=O)(=O)c1nc2ccccc2[nH]1, CS(=O)(=O)c1nc2ccc[c]c2[nH]1 + [H], 114.1
acetoxy: CC(=O)Oc1ccc2nc(S(C)(=O)=O)[nH]c2c1, CC(=O)Oc1[c]c2[nH]c(S(C)(=O)=O)nc2cc1 + [H], 114.1
mercapto: CS(=O)(=O)c1nc2ccc(S)cc2[nH]1, CS(=O)(=O)c1nc2ccc(S)[c]c2[nH]1 + [H], 114.2
methoxy: COc1ccc2nc(S(C)(=O)=O)[nH]c2c1, COc1[c]c2[nH]c(S(C)(=O)=O)nc2cc1 + [H], 114.3
acetamido: CC(=O)Nc1ccc2nc(S(C)(=O)=O)[nH]c2c1, CC(=O)Nc1[c]c2[nH]c(S(C)(=O)=O)nc2cc1 + [H], 114.4
aminomethyl: CS(=O)(=O)c1nc2ccc(CN)cc2[nH]1, CS(=O)(=O)c1nc2ccc(CN)[c]c2[nH]1 + [H], 114.5
amino: CS(=O)(=O)c1nc2ccc(N)cc2[nH]1, CS(=O)(=O)c1nc2ccc(N)[c]c2[nH]1 + [H], 114.9
formyl: CS(=O)(=O)c1nc2ccc(C=O)cc2[nH]1, CS(=O)(=O)c1nc2ccc(C=O)[c]c2[nH]1 + [H], 114.9
methoxycarbonyl: COC(=O)c1ccc2nc(S(C)(=O)=O)[nH]c2c1, COC(=O)c1[c]c2[nH]c(S(C)(=O)=O)nc2cc1 + [H], 115.1
hydroxy: CS(=O)(=O)c1nc2ccc(O)cc2[nH]1, CS(=O)(=O)c1nc2ccc(O)[c]c2[nH]1 + [H], 115.1
hydroxymethyl: CS(=O)(=O)c1nc2ccc(CO)cc2[nH]1, CS(=O)(=O)c1nc2ccc(CO)[c]c2[nH]1 + [H], 115.1
carboxy: CS(=O)(=O)c1nc2ccc(C(=O)O)cc2[nH]1, CS(=O)(=O)c1nc2ccc(C(=O)O)[c]c2[nH]1 + [H], 115.2
bromo: CS(=O)(=O)c1nc2ccc(Br)cc2[nH]1, CS(=O)(=O)c1nc2ccc(Br)[c]c2[nH]1 + [H], 115.3
ethynyl: C#Cc1ccc2nc(S(C)(=O)=O)[nH]c2c1, C#Cc1[c]c2[nH]c(S(C)(=O)=O)nc2cc1 + [H], 115.4
trifluoromethyl: CS(=O)(=O)c1nc2ccc(C(F)(F)F)cc2[nH]1, CS(=O)(=O)c1nc2ccc(C(F)(F)F)[c]c2[nH]1 + [H], 115.6
chloro: CS(=O)(=O)c1nc2ccc(Cl)cc2[nH]1, CS(=O)(=O)c1nc2ccc(Cl)[c]c2[nH]1 + [H], 115.8
cyano: CS(=O)(=O)c1nc2ccc(C#N)cc2[nH]1, CS(=O)(=O)c1nc2ccc(C#N)[c]c2[nH]1 + [H], 115.8
methylsulfonyl: CS(=O)(=O)c1ccc2nc(S(C)(=O)=O)[nH]c2c1, CS(=O)(=O)c1[c]c2[nH]c(S(C)(=O)=O)nc2cc1 + [H], 116.0
fluoro: CS(=O)(=O)c1nc2ccc(F)cc2[nH]1, CS(=O)(=O)c1nc2ccc(F)[c]c2[nH]1 + [H], 116.8
nitro: CS(=O)(=O)c1nc2ccc([N+](=O)[O-])cc2[nH]1, CS(=O)(=O)c1nc2ccc([N+](=O)[O-])[c]c2[nH]1 + [H], 116.8

### Condensation of the acid with methylamine with CN

substituent: molecule, product, reaction enthalpy (kcal/mol)
carbamoyl: NC(=O)C(NC1CC1)C(=O)O, CNC(=O)C(NC1CC1)C(N)=O + O, -9.0
2-furyl: O=C(O)C(NC1CC1)c1ccco1, CNC(=O)C(NC1CC1)c1ccco1 + O, -9.0
4-aminophenyl: Nc1ccc(C(NC2CC2)C(=O)O)cc1, CNC(=O)C(NC1CC1)c1ccc(N)cc1 + O, -8.3
difluoromethyl: O=C(O)C(NC1CC1)C(F)F, CNC(=O)C(NC1CC1)C(F)F + O, -7.8
ethyl: CCC(NC1CC1)C(=O)O, CCC(NC1CC1)C(=O)NC + O, -7.6
H: O=C(O)CNC1CC1, CNC(=O)CNC1CC1 + O, -7.3